Geometry and vibrations of COC(=O)[C@@H]1CCN(C(C)(C)C)C(=O)C1, C11H19NO3 (calculated, isolated molecules, Å, at the energy minimum)

Vibrational wavenumbers, cm⁻¹: 25, 42, 54, 92, 116, 148, 156, 178, 202, 228, 238, 250, 263, 306, 324, 359, 368, 383, 416, 436, 456, 466, 495, 517, 595, 651, 674, 727, 777, 828, 860, 931, 939, 943, 945, 952, 965, 1015, 1029, 1059, 1061, 1070, 1112, 1162, 1184, 1186, 1197, 1214, 1229, 1251, 1266, 1283, 1287, 1288, 1311, 1353, 1358, 1372, 1396, 1400, 1426, 1428, 1462, 1477, 1478, 1481, 1497, 1498, 1499, 1504, 1505, 1509, 1519, 1533, 1539, 1710, 1792, 2989, 3034, 3035, 3039, 3044, 3046, 3059, 3066, 3102, 3107, 3110, 3121, 3127, 3134, 3136, 3148, 3156, 3179, 3181
Zero-point energy: 185.9 kcal/mol
Entropy at 298.15 K (vibrations below 60 cm^-1 counted as 60): 525.7 J/(mol K)
Rotational constants (GHz): 1.473, 0.294, 0.267

34
C11H19NO3
C 0.3149 0.2188 1.1275
H 5.4617 -2.0389 -1.4780
O 0.4295 0.2686 2.3440
H -2.4205 -1.6454 1.4469
H -1.8666 2.6157 1.6221
H -1.3926 -1.0126 -1.0196
H -2.9764 1.8325 2.7508
C 1.5799 0.0385 0.3037
H -3.2683 1.6120 -0.1800
H 0.0636 -0.2023 -2.7512
C -2.0316 1.7181 2.2189
C 1.3658 -0.5886 -1.0683
H 2.2623 -0.5414 0.9189
C -2.1242 0.4946 1.3056
H -1.7857 0.6607 -1.3747
H -1.5034 -0.9506 2.7975
C -2.3310 -0.7865 2.1144
C -1.0293 0.0187 -0.9359
O 2.8420 0.1601 -2.8244
H -1.2293 1.6200 2.9400
H 4.7135 -1.6738 -3.0582
H -4.2133 0.7998 1.0611
C 4.8279 -1.3521 -2.0265
C 0.2441 0.1669 -1.7422
H 2.0150 1.0344 0.1820
C 2.6437 -0.5432 -1.8662
H -3.5298 -0.1422 -0.2546
H 1.0921 -1.6397 -0.9407
N -0.8799 0.3744 0.4793
C -3.3461 0.6995 0.4108
H -3.2535 -0.7103 2.6903
H 0.5199 1.2190 -1.8274
O 3.5628 -1.3769 -1.3551
H 5.2427 -0.3479 -2.0106